## Tautomers, computed (isolated molecules, 298.15 K, ±0.4 kcal/mol)

tautomer A	tautomer B	ΔH (A to B) (kcal/mol)	ΔG (A to B) (kcal/mol)
O=C(O)C(=O)CCF	O=C(O)C(O)=CCF	3.7	3.8
CC(=O)CN=C=N	CC(O)=CN=C=N	4.4	5.2
CC(=O)CN=C=N	C=C(O)CN=C=N	12.2	12.8
CC(=O)NC1OC1S	C=C(O)NC1OC1S	24.2	25.0
CC(=O)NC1OC1S	CC(O)=NC1OC1S	7.5	8.8
CNC(C)=O	C=C(O)NC	24.0	25.6
CNC(C)=O	CN=C(C)O	12.9	13.5
COC(=O)CC(N)=S	COC(=O)C=C(N)S	6.2	6.2
COC(=O)CC(N)=S	COC(O)=CC(N)=S	9.2	9.6
COC(=O)CC(N)=S	COC(O)=CC(=N)S	31.6	31.5
COC(=O)CC(N)=S	COC(=O)CC(=N)S	10.6	10.3
CN(C)CC(=O)C(=O)O	CN(C)C=C(O)C(=O)O	-2.8	-3.1
CC(=O)NC1=CCCC1	CC(O)=NC1=CCCC1	10.7	11.3
CC(=O)NC1=CCCC1	C=C(O)NC1=CCCC1	23.9	24.3
COCC(C)C=O	COCC(C)=CO	5.4	6.2
C#CC(C)=O	C#CC(=C)O	9.5	10.0
O=CC=CC=C[N+](=O)[O-]	O=CC=CC=C=[N+]([O-])O	40.5	39.4
N#CCC(=S)CCO	N#CCC(S)=CCO	1.0	0.3
N#CCC(=S)CCO	N#CC=C(S)CCO	-4.2	-4.4
C=Cc1cnc(N)cn1	CC=C1C=NC(=N)C=N1	16.3	15.9
C=Cc1cnc(N)cn1	C=Cc1c[nH]c(=N)cn1	13.7	13.8